Bond lengths and angles of O=C(O)COC(=O)OCc1ccc(Cl)cc1, computed (gas phase, atoms numbered as in the SMILES, hydrogens last)

bond: length (Å)
- O1=C2: 1.197
- C2-O3: 1.345
- C2-C4: 1.511
- C4-O5: 1.412
- O5-C6: 1.340
- C6=O7: 1.202
- C6-O8: 1.326
- O8-C9: 1.445
- C9-C10: 1.499
- C10:C11: 1.394
- C11:C12: 1.388
- C12:C13: 1.389
- C13-Cl14: 1.731
- C13:C15: 1.388
- C15:C16: 1.390
- C16:C10: 1.393

angle: value (degrees)
- O1-C2-O3: 124.4
- O1-C2-C4: 125.7
- O3-C2-C4: 109.9
- C2-C4-O5: 111.0
- C4-O5-C6: 113.6
- O5-C6-O7: 125.3
- O5-C6-O8: 107.8
- O7-C6-O8: 126.9
- C6-O8-C9: 114.5
- O8-C9-C10: 111.4
- C9-C10-C11: 119.9
- C9-C10-C16: 120.9
- C11-C10-C16: 119.2
- C10-C11-C12: 120.9